**Enthalpies of isomers, computed (gas phase, 298.15 K)**

**C15H20BrN3O2S2 (±0.3 kcal/mol)**

isomer	relative enthalpy (kcal/mol)
C[C@]1(Cc2ncnc(Br)c2SCN2C[C@H](C=O)[C@@H]2O)CCCS1	2.5
C[C@]1(Cc2ncnc(Br)c2SCN2C[C@@H](C=O)[C@H]2O)CCCS1	0.2
C[C@]1(Cc2ncnc(Br)c2SCN2C[C@H](C=O)[C@H]2O)CCCS1	0.0
C[C@]1(Cc2ncnc(Br)c2SCN2C[C@@H](C=O)[C@@H]2O)CCCS1	0.8

**C9H16O3 (±0.2 kcal/mol)**

isomer	relative enthalpy (kcal/mol)
C=CO[C@H](/C=C\COC)COC	2.0
C=CO[C@H](/C=C/COC)COC	0.0

**C9H12O4 (±0.2 kcal/mol)**

isomer	relative enthalpy (kcal/mol)
C=CC[C@H](O)/C=C/C(=O)OC(C)=O	0.0
C=CC[C@H](O)/C=C\C(=O)OC(C)=O	0.6

**C12H16ClN (±0.6 kcal/mol)**

isomer	relative enthalpy (kcal/mol)
Cl[C@H]1CCC[C@H](Cc2ccccc2)N1	0.0
CN(C)[C@H]1CCc2c(Cl)cccc2C1	14.1
ClN1CCC(Cc2ccccc2)CC1	29.5
ClC1CCN(Cc2ccccc2)CC1	10.9
C=CC[C@H](CN)Cc1ccc(Cl)cc1	24.6